# Tautomers, computed (gas phase, 298.15 K, ±0.018 eV)

tautomer A: tautomer B, ΔH (A to B) (eV), ΔG (A to B) (eV)
C=C(O)CN=CCCO: CC(=O)CN=CCCO, -0.470, -0.490
CC(O)=CN=CCCO: CC(=O)CN=CCCO, -0.195, -0.190
C=C(O)CN=CCCl: CC(=O)CN=CCCl, -0.450, -0.477
CC(O)=CN=CCCl: CC(=O)CN=CCCl, -0.024, -0.052
CC(O)=CN=CCF: CC(=O)CN=CCF, -0.024, -0.057
C=C(O)CN=CCF: CC(=O)CN=CCF, -0.445, -0.474
C=C(O)CN=CCS: CC(=O)CN=CCS, -0.437, -0.473
CC(O)=CN=CCS: CC(=O)CN=CCS, -0.031, -0.067
CC(O)=NCC=NCF: CC(=O)NCC=NCF, -0.600, -0.652
C=C(O)NCC=NCF: CC(=O)NCC=NCF, -1.160, -1.228
C=C(O)NCC=NCO: CC(=O)NCC=NCO, -1.180, -1.209
CC(O)=NCC=NCO: CC(=O)NCC=NCO, -0.587, -0.645
C=C(O)NCC=NCS: CC(=O)NCC=NCS, -1.089, -1.125
CC(O)=NCC=NCS: CC(=O)NCC=NCS, -0.641, -0.685
CC(O)=NCN=CCF: CC(=O)NCN=CCF, -0.488, -0.525
C=C(O)NCN=CCF: CC(=O)NCN=CCF, -1.030, -1.059
C=C(O)OCC=NCN: CC(=O)OCC=NCN, -1.104, -1.143
C=C(O)OCN=CCO: CC(=O)OCN=CCO, -1.215, -1.236
C=C(O)OCN=CCS: CC(=O)OCN=CCS, -1.068, -1.112
CC(C)CNC=CC=O: CC(C)CN=CCC=O, 0.384, 0.343
CC(C)CN=CC=CO: CC(C)CN=CCC=O, 0.190, 0.140